Bond lengths and angles of C=C[C@H]1CCC[C@H]1C(=O)O, calculated (gas phase, atoms numbered as in the SMILES, hydrogens last):

{"bond": "C1=C2", "length_angstrom": 1.333}
{"bond": "C2-C3", "length_angstrom": 1.494}
{"bond": "C3-C4", "length_angstrom": 1.544}
{"bond": "C4-C5", "length_angstrom": 1.544}
{"bond": "C5-C6", "length_angstrom": 1.536}
{"bond": "C6-C7", "length_angstrom": 1.540}
{"bond": "C7-C8", "length_angstrom": 1.504}
{"bond": "C8=O9", "length_angstrom": 1.206}
{"bond": "C8-O10", "length_angstrom": 1.350}
{"bond": "C7-C3", "length_angstrom": 1.539}

{"angle": "C1-C2-C3", "value_degrees": 124.1}
{"angle": "C2-C3-C4", "value_degrees": 114.0}
{"angle": "C2-C3-C7", "value_degrees": 115.7}
{"angle": "C4-C3-C7", "value_degrees": 104.5}
{"angle": "C3-C4-C5", "value_degrees": 106.2}
{"angle": "C4-C5-C6", "value_degrees": 105.7}
{"angle": "C5-C6-C7", "value_degrees": 104.4}
{"angle": "C6-C7-C8", "value_degrees": 108.9}
{"angle": "C6-C7-C3", "value_degrees": 102.0}
{"angle": "C8-C7-C3", "value_degrees": 113.4}
{"angle": "C7-C8-O9", "value_degrees": 126.2}
{"angle": "C7-C8-O10", "value_degrees": 111.7}
{"angle": "O9-C8-O10", "value_degrees": 122.0}